Geometry (calculated, gas phase, Å, at the energy minimum):

35
C14H11F3N2O2S3
C -0.5501 -1.9583 -0.0041
C 0.1297 1.7517 0.7078
O 1.1869 -0.3552 -2.5493
F -0.5638 -1.4339 -3.4153
H 0.7752 -2.7088 1.4688
C 0.2149 -0.3504 -3.4833
H 1.6871 -2.8008 -1.4382
C -1.1636 2.0378 3.1690
H -3.5072 -0.8549 -0.2674
H -2.0340 3.6331 -0.6666
C 2.0109 -0.9336 -0.4207
S 3.2988 -3.3124 0.1601
F -0.5832 0.7106 -3.4146
C -2.4613 -1.1041 -0.2540
H -0.0231 0.2733 3.6055
S 0.9451 1.6119 -0.8524
H 2.0420 -0.5601 0.6026
N -1.8975 -2.1355 0.2815
H 3.3295 -2.7507 1.3755
F 0.8105 -0.3525 -4.6640
N 0.3824 0.8760 1.6914
S -2.3593 4.3313 1.7004
C -1.3903 3.9277 0.1579
C -0.7567 2.7913 0.9092
C -0.3986 -0.8146 -0.7036
H 2.9406 -0.6703 -0.9211
C 1.8098 -2.4508 -0.4105
H -1.6405 2.0887 4.1354
H -0.7297 4.7400 -0.1319
C -0.2560 1.0223 2.8593
H 0.3229 -3.8899 0.2480
C 0.8727 -0.2046 -1.1402
C -1.3902 2.9287 2.1373
C 0.5734 -2.8416 0.4023
O -1.6274 -0.2415 -0.8748

Structure: FC(F)(F)O[C@]1(Sc2nccc3c2CS3)C[C@@H](S)Cc2ncoc21

17
C6H6ClF3O
C 0.9276 0.9666 -0.2373
H 0.7570 -1.5708 -1.1790
H 0.7993 1.9254 0.2565
H 1.0103 0.6633 -2.4783
O -0.9077 0.0312 1.3104
C -0.1915 -0.0036 0.1072
C -0.7734 0.0980 -1.2792
C -0.1777 -1.1986 -0.7787
F -1.0434 -0.4208 3.4154
C -0.3552 -0.6701 2.3184
F 0.9208 -0.3332 2.5277
H -1.7982 0.1777 -1.6021
H 1.9466 0.6058 -0.1098
F -0.3759 -1.9870 2.1019
Cl -0.1894 2.6429 -2.1563
H -0.9132 -1.9498 -0.5335
C 0.3640 1.0229 -1.6830

Structure: FC(F)(F)O[C@]12C[C@H](Cl)[C@H]1C2

17
C6H6ClF3O
C -0.0275 -0.8833 0.7586
H 1.1879 -1.8865 -0.7493
C 1.2791 -1.1525 0.0427
H -0.7813 0.5524 2.2130
C 0.1154 0.3196 1.6581
H -0.8411 -1.5817 0.8630
F -2.6401 1.6713 -1.7076
H 1.2709 0.3307 -1.5798
H 1.0524 0.5096 2.1648
C 1.3277 0.3039 -0.4963
O -1.0338 1.3370 -0.3095
F -2.6379 -0.1768 -0.6073
F -1.2110 0.1268 -2.1790
Cl 2.6511 -1.6662 1.0588
H 2.1525 0.9178 -0.1420
C -1.8616 0.7430 -1.1868
C -0.0027 0.5349 0.1987

Structure: FC(F)(F)O[C@]12C[C@@H](Cl)[C@H]1C2

35
C15H14F3NO2
F 2.0743 0.3114 3.6233
H -0.6843 -1.4343 -5.9918
N -0.7302 -0.8294 -3.9511
C 0.4665 1.0334 -4.1128
C -0.9035 0.5333 0.7885
H -2.3988 -0.2435 2.1360
H -1.2821 -1.5673 -3.5563
C -0.6209 0.4172 -0.6418
H 1.2505 1.8830 0.3963
C 1.0543 -2.2259 1.9350
C 0.3671 0.4426 -5.3958
H -1.1086 2.7565 0.4470
H 0.0228 -2.5859 -0.0213
F 0.6500 1.7321 4.3766
C 0.7397 1.7816 1.3509
H 0.9779 1.9419 -3.8484
H 1.2817 2.3188 2.1218
H 1.8417 -2.9329 1.7231
F 0.5426 -0.3143 5.0071
O -1.2934 -1.7763 1.3953
H -2.7080 -0.6120 0.4217
C 1.0558 -0.9556 1.1326
H 0.7192 -2.1855 2.9598
H -1.2631 2.2312 2.1497
C -0.3789 -0.7053 -5.2635
C 0.3908 0.3003 1.6093
C -0.4401 0.3414 -1.8363
C -0.0043 -2.0166 0.8986
H 0.7908 0.8133 -6.3119
C 0.7937 0.4646 3.9627
C -0.2234 0.2257 -3.2298
O -0.0606 0.1563 2.9808
H 1.8083 -0.8332 0.3679
C -0.7896 2.0347 1.1918
C -1.9379 -0.5012 1.1850

Structure: FC(F)(F)O[C@]12CC[C@]1(C#Cc1ccc[nH]1)CO[C@@H]1C[C@@H]12

35
C15H14F3NO2
C -0.8579 -2.2844 -0.6680
F -1.1318 1.4268 -3.0525
H -2.6323 4.4108 3.0021
O 2.6345 -1.5776 -1.3087
C 0.3308 -2.4195 0.3062
F 0.3586 1.5645 -1.5150
H 1.1114 -2.6470 -4.1007
C 0.5381 -1.1552 -2.5592
H 2.3316 0.3540 -0.6078
F -1.6896 2.1083 -1.0989
C 2.0308 -1.3426 -2.5439
H -1.5354 3.5583 5.3261
O -1.2320 0.0011 -1.3520
C -0.9128 1.2363 -1.7446
H -1.7724 -2.0161 -0.1448
C 1.1562 -2.4454 -3.0417
H -1.0499 -3.0951 -1.3655
C -1.9804 3.5763 3.1864
C -0.6363 1.9789 4.0272
H -0.0533 1.3699 4.6949
C 0.2205 -0.0094 1.0100
H 2.6378 -0.7717 -3.2352
H 0.1565 -0.5218 -3.3450
C -1.4095 3.1196 4.3523
C -0.2092 0.7933 1.8070
C 2.1856 -0.6849 -0.3026
C -0.7585 1.7728 2.6670
H 2.7934 -0.8841 0.5778
H 1.1006 -3.3112 -2.3987
H 1.1043 -3.0935 -0.0544
C 0.7188 -0.9388 0.0157
N -1.5809 2.7570 2.1727
H 0.0903 -2.6433 1.3404
C -0.2200 -1.0212 -1.2523
H -1.8379 2.8349 1.2054

Structure: FC(F)(F)O[C@]12CC[C@@]1(C#Cc1ccc[nH]1)CO[C@H]1C[C@H]12

32
C12H12F3N3OS
H -1.4619 -1.0778 -0.3990
C -1.9011 0.5738 -3.4711
H -2.1540 2.5613 0.4423
C -0.9153 -1.6235 1.6266
O 2.0107 0.6868 1.5361
H 0.8301 0.1534 -0.6920
N -3.2027 2.4397 -3.3627
C 1.3137 -1.9716 -0.4332
C 1.5460 -0.6262 1.2084
H 2.9716 -2.3642 1.0798
H 3.2547 -1.0314 -0.0704
C 3.1375 0.7796 2.2582
H 1.5265 -2.0738 -1.4928
N -1.5796 0.5435 -2.1732
C 0.6073 -0.6605 -0.0049
H -1.1713 0.9564 1.8364
F 3.1854 -0.0987 3.2632
F 3.2112 2.0004 2.7586
C -2.1148 1.5161 -1.4375
H -1.7671 -1.4088 2.2701
F 4.2373 0.5758 1.5219
H -3.3825 3.2803 -1.5110
H 0.7914 -2.8581 -0.0807
C -1.8547 1.6216 -0.0048
N -2.6710 1.4556 -4.0956
C 2.5021 -1.5904 0.4808
C -1.3118 0.6893 0.7937
C -2.9333 2.4702 -2.0697
C -0.8544 -0.6885 0.4166
H -0.9734 -2.6637 1.3138
S 0.6096 -1.3622 2.5888
H -1.4861 -0.2042 -4.0969

Structure: FC(F)(F)O[C@]12CC[C@H]1[C@H](/C=C\c1cnncn1)CS2